# Acidities of N#CC(N)(O)C[N+](=O)[O-] (computed, isolated molecules, 298.15 K, ±0.02 eV)

ion formed,atom,deprotonation enthalpy (eV)
N#CC(N)(O)[CH-][N+](=O)[O-],C,14.407
N#CC(N)([O-])C[N+](=O)[O-],O,14.635
N#CC([NH-])(O)C[N+](=O)[O-],N,15.362